Electron affinities of radicals, calculated (gas phase, 298.15 K, from a machine-learned potential, ±2 kJ/mol):

radical: anion; electron affinity (kJ/mol)
- C[N]C1CCCC(O)C1: C[N-]C1CCCC(O)C1; 92.4
- CNC1CCCC([O])C1: CNC1CCCC([O-])C1; 193.1